**Geometry and vibrations of CC(C)c1[nH]ncc1N, C6H11N3 (calculated, gas phase, Å, at the energy minimum)**

20
CC(C)c1[nH]ncc1N C6H11N3
C 1.102 -0.337 -0.839
C 0.555 -0.173 0.421
H -0.412 2.371 0.704
N 0.419 -0.118 -2.068
C -1.858 -0.773 0.421
N 2.688 -0.886 0.690
H 3.179 -1.027 -1.333
N 1.545 -0.502 1.284
H 0.734 -0.769 -2.773
C -1.160 1.644 0.390
H -2.127 1.951 0.787
H 1.495 -0.496 2.286
H -1.867 -0.824 -0.667
C -0.808 0.240 0.878
H -1.220 1.656 -0.697
H 0.592 0.814 -2.421
H -0.791 0.253 1.973
H -1.639 -1.766 0.809
C 2.422 -0.779 -0.608
H -2.849 -0.476 0.765

Harmonic vibrations (cm^-1): 48, 74, 138, 174, 242, 264, 276, 309, 380, 407, 468, 520, 662, 692, 700, 721, 845, 868, 910, 934, 951, 976, 1070, 1127, 1143, 1164, 1199, 1246, 1247, 1279, 1340, 1384, 1396, 1400, 1420, 1452, 1492, 1504, 1509, 1517, 1546, 1636, 1669, 3016, 3037, 3039, 3114, 3117, 3122, 3128, 3241, 3514, 3595, 3678
Zero-point energy: 108.5 kcal/mol
Entropy at 298.15 K (vibrations below 60 cm^-1 counted as 60): 398.5 J/(mol K)
Rotational constants (GHz): 2.548, 1.347, 1.090